## Enthalpies of isomers, calculated (isolated molecules, 298.15 K)

### C13H24N2O5S (±0.3 kcal/mol)

isomer                                           enthalpy above the lowest of these (kcal/mol)
C=CCOC(=O)N1C[C@@H](N(C)CS(C)(=O)=O)C[C@H]1CCO   2.5
C=CCOC(=O)N1C[C@@H](N(C)CS(C)(=O)=O)C[C@@H]1CCO  0.0

### C13H16N4OS (±0.8 kcal/mol)

isomer                                   enthalpy above the lowest of these (kcal/mol)
C[C@@H](c1ncon1)C1(/C(=C/c2cncs2)CN)CC1  56.1
c1snc2nnc(O[C@@]34CCCN[C@@H]3CCC4)cc12   34.6
Cc1cc([C@@H](N)O[C@H]2CCCc3cncnc32)ns1   0.0

### C5H8N2O3 (±0.5 kcal/mol)

isomer                             enthalpy above the lowest of these (kcal/mol)
CC(=O)C[C@@H]1N[C@H]1[N+](=O)[O-]  102.5
O=C[C@@H]1CCN[C@H]1[N+](=O)[O-]    86.6
CC(=O)N/C=C\C[N+](=O)[O-]          76.6
O=CN1CC[C@@H]([N+](=O)[O-])C1      76.6
COC(=O)/C=N\C(=O)CN                30.8
COC(=O)/C=N/CC(N)=O                18.3
CC(=O)NCC(O)(O)C#N                 11.1
O=C(O)NC(=O)NC1CC1                 0.0

### C11H20F3NO3Si (±0.3 kcal/mol)

isomer                                                       enthalpy above the lowest of these (kcal/mol)
C[Si](C)(C)[C@@]1([C@@H](O)[N+](=O)[O-])CCCC[C@@H]1C(F)(F)F  5.5
C[Si](C)(C)[C@@]1([C@H](O)[N+](=O)[O-])CCCC[C@@H]1C(F)(F)F   3.1
C[Si](C)(C)[C@@]1([C@H](O)[N+](=O)[O-])CCCC[C@H]1C(F)(F)F    1.4
C[Si](C)(C)[C@@]1([C@@H](O)[N+](=O)[O-])CCCC[C@H]1C(F)(F)F   0.0